Isomers, calculated (gas phase, 298.15 K)

C9H16F4N2O6S2 (±1.4 kJ/mol):

isomer	enthalpy above the lowest of these (kJ/mol)
CC[C@@]1(C(F)(F)F)O[C@@](F)(S(N)(=O)=O)O[C@@]1(N(C)C)S(C)(=O)=O	0.0
CC[C@@]1(C(F)(F)F)O[C@](F)(S(N)(=O)=O)O[C@]1(N(C)C)S(C)(=O)=O	14.3
CC[C@@]1(C(F)(F)F)O[C@](F)(S(N)(=O)=O)O[C@@]1(N(C)C)S(C)(=O)=O	15.7
CC[C@@]1(C(F)(F)F)O[C@@](F)(S(N)(=O)=O)O[C@]1(N(C)C)S(C)(=O)=O	16.5

C16H21NS (±3 kJ/mol):

isomer	enthalpy above the lowest of these (kJ/mol)
S[C@@H]1C[C@@H]2CCCC[C@H]2[C@H]1/C=C/c1ccccn1	0.0
C#CC1(CNc2cccc(SC)c2)CCCCC1	129.6
CC(C)[C@@H]1CC[C@H](C#Cc2cccnc2)CCS1	135.8

C6H8O4S (±0.9 kJ/mol):

isomer	enthalpy above the lowest of these (kJ/mol)
COC(=O)[C@@H]1C[C@@H](S)OC1=O	0.0
COC(=O)[C@@H]1C[C@H](S)OC1=O	2.3

C8H11BrOS (±2 kJ/mol):

isomer	enthalpy above the lowest of these (kJ/mol)
CO[C@@H](Br)CCc1cccs1	0.0
COC[C@@H](Br)Cc1cccs1	19.1